## Calculated conformers (gas phase, atoms numbered as in the SMILES, hydrogens last, ±0.4 kJ/mol)

### C#C/C=C/C=C/C=C/CC#C

{"conformer": "1", "shape": "C3-C4-C5-C6 180°; C5-C6-C7-C8 180°; C7-C8-C9-C10 0°", "relative_energy_kj_per_mol": 0.00}
{"conformer": "2", "shape": "C3-C4-C5-C6 -179°; C5-C6-C7-C8 -179°; C7-C8-C9-C10 -123°", "relative_energy_kj_per_mol": 2.82}
{"conformer": "3", "shape": "C3-C4-C5-C6 179°; C5-C6-C7-C8 -30°; C7-C8-C9-C10 0°", "relative_energy_kj_per_mol": 13.30}
{"conformer": "4", "shape": "C3-C4-C5-C6 25°; C5-C6-C7-C8 -179°; C7-C8-C9-C10 0°", "relative_energy_kj_per_mol": 13.83}
{"conformer": "5", "shape": "C3-C4-C5-C6 -24°; C5-C6-C7-C8 179°; C7-C8-C9-C10 124°", "relative_energy_kj_per_mol": 16.59}

### C#C/C=C/C=C/C=C\CC#C

{"conformer": "1", "shape": "C3-C4-C5-C6 -180°; C5-C6-C7-C8 180°; C7-C8-C9-C10 124°", "relative_energy_kj_per_mol": 0.00}
{"conformer": "2", "shape": "C3-C4-C5-C6 180°; C5-C6-C7-C8 -38°; C7-C8-C9-C10 99°", "relative_energy_kj_per_mol": 9.04}
{"conformer": "3", "shape": "C3-C4-C5-C6 -179°; C5-C6-C7-C8 37°; C7-C8-C9-C10 144°", "relative_energy_kj_per_mol": 11.88}
{"conformer": "4", "shape": "C3-C4-C5-C6 -27°; C5-C6-C7-C8 180°; C7-C8-C9-C10 120°", "relative_energy_kj_per_mol": 13.77}
{"conformer": "5", "shape": "C3-C4-C5-C6 25°; C5-C6-C7-C8 -180°; C7-C8-C9-C10 121°", "relative_energy_kj_per_mol": 13.95}

### C#C/C=C/C=C\C=C/CC#C

{"conformer": "1", "shape": "C3-C4-C5-C6 180°; C5-C6-C7-C8 179°; C7-C8-C9-C10 125°", "relative_energy_kj_per_mol": 0.00}
{"conformer": "2", "shape": "C3-C4-C5-C6 -176°; C5-C6-C7-C8 55°; C7-C8-C9-C10 -119°", "relative_energy_kj_per_mol": 6.46}
{"conformer": "3", "shape": "C3-C4-C5-C6 -175°; C5-C6-C7-C8 53°; C7-C8-C9-C10 132°", "relative_energy_kj_per_mol": 7.26}
{"conformer": "4", "shape": "C3-C4-C5-C6 -37°; C5-C6-C7-C8 169°; C7-C8-C9-C10 118°", "relative_energy_kj_per_mol": 13.79}

### C#C/C=C/C=C\C=C\CC#C

{"conformer": "1", "shape": "C3-C4-C5-C6 180°; C5-C6-C7-C8 180°; C7-C8-C9-C10 0°", "relative_energy_kj_per_mol": 0.00}
{"conformer": "2", "shape": "C3-C4-C5-C6 -180°; C5-C6-C7-C8 179°; C7-C8-C9-C10 122°", "relative_energy_kj_per_mol": 3.40}
{"conformer": "3", "shape": "C3-C4-C5-C6 -174°; C5-C6-C7-C8 43°; C7-C8-C9-C10 1°", "relative_energy_kj_per_mol": 13.38}
{"conformer": "4", "shape": "C3-C4-C5-C6 38°; C5-C6-C7-C8 -175°; C7-C8-C9-C10 -4°", "relative_energy_kj_per_mol": 14.36}
{"conformer": "5", "shape": "C3-C4-C5-C6 -175°; C5-C6-C7-C8 43°; C7-C8-C9-C10 123°", "relative_energy_kj_per_mol": 15.57}

### C#C/C=C/C=C/C=C\CCl

{"conformer": "1", "shape": "C3-C4-C5-C6 180°; C5-C6-C7-C8 179°; C7-C8-C9-Cl10 117°", "relative_energy_kj_per_mol": 0.00}
{"conformer": "2", "shape": "C3-C4-C5-C6 180°; C5-C6-C7-C8 -38°; C7-C8-C9-Cl10 101°", "relative_energy_kj_per_mol": 8.55}
{"conformer": "3", "shape": "C3-C4-C5-C6 -179°; C5-C6-C7-C8 40°; C7-C8-C9-Cl10 133°", "relative_energy_kj_per_mol": 12.41}
{"conformer": "4", "shape": "C3-C4-C5-C6 25°; C5-C6-C7-C8 -179°; C7-C8-C9-Cl10 -113°", "relative_energy_kj_per_mol": 13.51}
{"conformer": "5", "shape": "C3-C4-C5-C6 29°; C5-C6-C7-C8 38°; C7-C8-C9-Cl10 -101°", "relative_energy_kj_per_mol": 22.46}

### C#C/C=C/C=C/C=C/F

{"conformer": "1", "shape": "C3-C4-C5-C6 -180°; C5-C6-C7-C8 -180°", "relative_energy_kj_per_mol": 0.00}
{"conformer": "2", "shape": "C3-C4-C5-C6 -28°; C5-C6-C7-C8 179°", "relative_energy_kj_per_mol": 13.84}
{"conformer": "3", "shape": "C3-C4-C5-C6 30°; C5-C6-C7-C8 38°", "relative_energy_kj_per_mol": 25.54}